Computed reaction thermochemistry (isolated molecules, 298.15 K, machine-learned potential, ±3 kJ/mol):

reaction: ΔH (kJ/mol); ΔG (kJ/mol)
O=Cc1nonc1O + O ⇌ Oc1nonc1C(O)O: -22.1; 24.2
C#CCC#CCC(N)=O + C ⇌ C#CCC#CC + CC(N)=O: 12.7; -3.4
CC(=O)C1CN(Cl)CCO1 + C#N ⇌ CC(O)(C#N)C1CN(Cl)CCO1: -50.7; -1.5
O=C(O)C1CC(F)OC1=O + ClCl ⇌ O=C(O)C1CC(F)(Cl)OC1=O + Cl: -113.9; -111.1
C#CCC=Cc1cccc(CC=C)c1 + [H][H] ⇌ C#CCCCc1cccc(CC=C)c1: -116.5; -78.0
COC(=O)CC(=O)NCC(F)(F)F + O ⇌ COC(=O)CC(=O)O + NCC(F)(F)F: 26.7; 20.0
CCc1ccc2nc[nH]c2c1 + C ⇌ CC + Cc1ccc2nc[nH]c2c1: 11.3; 5.9